Relaxed molecules: calculated positions (Å); atoms in the order of the SMILES, hydrogens last

{"atoms": ["C", "C", "C", "C", "N", "C", "O", "N", "C", "C", "F", "H", "H", "H", "H", "H", "H", "H", "H", "H", "H", "H", "H", "H", "H", "H"],
 "positions": [[1.208, -2.586, -1.284], [0.86, -1.141, -0.946], [-0.406, -0.701, -1.673], [0.772, -0.929, 0.572], [-0.366, -1.643, 1.152], [0.681, 0.566, 0.849], [1.628, 1.307, 0.624], [-0.501, 1.001, 1.334], [-0.757, 2.414, 1.487], [-1.081, 3.084, 0.174], [-2.26, 2.55, -0.337], [1.405, -2.686, -2.351], [0.388, -3.267, -1.049], [2.094, -2.92, -0.744], [1.687, -0.506, -1.271], [-0.279, -0.824, -2.749], [-0.644, 0.344, -1.481], [-1.264, -1.298, -1.366], [1.732, -1.242, 0.998], [-0.225, -1.784, 2.144], [-0.45, -2.561, 0.738], [-1.254, 0.332, 1.34], [0.135, 2.883, 1.901], [-1.582, 2.547, 2.183], [-1.231, 4.154, 0.309], [-0.291, 2.908, -0.554]]}

SMILES: CC(C)[C@H](N)C(=O)NCCF


{"atoms": ["C", "P", "C", "C", "N", "N", "H", "H", "H", "H", "H", "H", "H", "H", "H"],
 "positions": [[1.805, 0.381, 1.104], [0.727, 0.117, -0.355], [0.166, -1.609, -0.055], [-0.752, 1.003, 0.25], [-1.848, 1.155, -0.398], [-1.94, 0.539, -1.628], [1.302, 0.109, 2.032], [2.706, -0.22, 0.997], [2.102, 1.428, 1.152], [0.974, -2.298, -0.297], [-0.139, -1.759, 0.98], [-0.679, -1.824, -0.707], [-0.727, 1.475, 1.228], [-1.053, 0.493, -2.127], [-2.64, 1.011, -2.176]]}

SMILES: CP(C)/C=N\N